**Computed bonds broken and formed (isolated molecules, 298.15 K, bond dissociation enthalpies in kJ/mol, ±2 kJ/mol)**

NCOC(=O)C(O)C(=O)O + CCl (chloromethane) -> C (methane) + NC(Cl)OC(=O)C(O)C(=O)O; broken H-C in NCOC(=O)C(O)C(=O)O 416, C-Cl in CCl (chloromethane) 350; formed H-C in C (methane) 438, C-Cl in NC(Cl)OC(=O)C(O)C(=O)O 343; ΔH 766 - 781 = -15 kJ/mol